Computed conformers (gas phase, atoms numbered as in the SMILES, hydrogens last, from a machine-learned potential, ±0.4 kJ/mol)

COC(=O)c1nc(S(N)(=O)=O)ncc1/C=N\O:

conformer	shape	ΔE (kJ/mol)
1	C1-O2-C3-O4 -1°; O2-C3-C5-N6 -6°; N6-C7-S8-N9 -134°; C7-S8-N9-H21 -99°; C13-C14-C15-N16 -48°	0.00
2	C1-O2-C3-O4 1°; O2-C3-C5-N6 25°; N6-C7-S8-N9 -48°; C7-S8-N9-H21 98°; C13-C14-C15-N16 -50°	0.46
3	C1-O2-C3-O4 0°; O2-C3-C5-N6 -9°; N6-C7-S8-N9 -3°; C7-S8-N9-H21 107°; C13-C14-C15-N16 51°	3.57

O=C[C@H]1CC[C@H](Cl)C1:

conformer	shape	ΔE (kJ/mol)
1	O1-C2-C3-C4 -111°	0.00
2	O1-C2-C3-C4 126°	4.03
3	O1-C2-C3-C4 -3°	5.02
4	O1-C2-C3-C4 -114°	5.49
5	O1-C2-C3-C4 112°	8.54

O=C[C@H]1CC[C@@H](Cl)C1:

conformer	shape	ΔE (kJ/mol)
1	O1-C2-C3-C4 119°	0.00
2	O1-C2-C3-C4 -114°	2.61
3	O1-C2-C3-C4 4°	3.05
4	O1-C2-C3-C4 16°	5.12

CC(C)[C@H](C)CCN:

conformer	shape	ΔE (kJ/mol)
1	C1-C2-C4-C5 -61°; C2-C4-C6-C7 -53°; C4-C6-C7-N8 -55°; C6-C7-N8-H24 180°	0.00
2	C1-C2-C4-C5 -66°; C2-C4-C6-C7 -167°; C4-C6-C7-N8 178°; C6-C7-N8-H24 179°	1.03
3	C1-C2-C4-C5 58°; C2-C4-C6-C7 -173°; C4-C6-C7-N8 60°; C6-C7-N8-H24 172°	1.05
4	C1-C2-C4-C5 -67°; C2-C4-C6-C7 -170°; C4-C6-C7-N8 60°; C6-C7-N8-H24 -63°	1.49
5	C1-C2-C4-C5 178°; C2-C4-C6-C7 60°; C4-C6-C7-N8 178°; C6-C7-N8-H24 -58°	2.51

O=C(O)CCO:

conformer	shape	ΔE (kJ/mol)
1	O1-C2-O3-H7 1°; O1-C2-C4-C5 7°; C2-C4-C5-O6 -63°; C4-C5-O6-H12 66°; hydrogen bond O6-H···O1 2.17 Å	0.00
2	O1-C2-O3-H7 0°; O1-C2-C4-C5 136°; C2-C4-C5-O6 75°; C4-C5-O6-H12 -59°	9.86
3	O1-C2-O3-H7 0°; O1-C2-C4-C5 0°; C2-C4-C5-O6 -180°; C4-C5-O6-H12 180°	10.74
4	O1-C2-O3-H7 0°; O1-C2-C4-C5 -30°; C2-C4-C5-O6 -71°; C4-C5-O6-H12 160°	10.80
5	O1-C2-O3-H7 0°; O1-C2-C4-C5 -2°; C2-C4-C5-O6 -177°; C4-C5-O6-H12 -73°	13.48

CSc1onc2c1CCC2:

conformer	shape	ΔE (kJ/mol)
1	C1-S2-C3-O4 -21°	0.00
2	C1-S2-C3-O4 -2°	0.28